A relaxed molecule, calculated positions (Å). Atoms in the order of the SMILES, hydrogens last

atom  x (Å)  y (Å)  z (Å)
N1    1.65   -1.74  -3.15
C2    1.17   -0.77  -2.73
C3    0.58   0.43   -2.24
C4    0.12   0.56   -0.98
C5    0.22   -0.58  -0.03
C6    -0.82  -1.50  0.10
C7    -0.67  -2.54  1.01
N8    0.41   -2.72  1.77
C9    1.39   -1.83  1.63
C10   1.35   -0.76  0.75
C11   -0.49  1.82   -0.53
C12   -0.29  2.30   0.89
C13   -1.63  1.81   0.46
H14   0.51   1.26   -2.94
H15   -1.71  -1.42  -0.50
H16   -1.46  -3.27  1.13
H17   2.27   -1.99  2.25
H18   2.19   -0.08  0.68
H19   -0.52  2.59   -1.29
H20   -0.14  3.36   1.03
H21   0.28   1.66   1.55
H22   -1.96  0.86   0.83
H23   -2.42  2.54   0.30

Bonds of each atom but hydrogen, with their lengths:
N1: C2 1.16
C2: N1 1.16, C3 1.42
C3: C2 1.42, C4 1.35, H14 1.09
C4: C3 1.35, C5 1.49, C11 1.47
C5: C4 1.49, C6 1.39, C10 1.38
C6: C5 1.39, C7 1.39, H15 1.08
C7: C6 1.39, N8 1.33, H16 1.08
N8: C7 1.33, C9 1.33
C9: N8 1.33, C10 1.39, H17 1.09
C10: C5 1.38, C9 1.39, H18 1.08
C11: C4 1.47, C12 1.51, C13 1.51, H19 1.08
C12: C11 1.51, C13 1.49, H20 1.08, H21 1.08
C13: C11 1.51, C12 1.49, H22 1.07, H23 1.09

Double bond: C3=C4
Triple bond: N1#C2
Aromatic bonds: C5:C6, C5:C10, C6:C7, C7:N8, N8:C9, C9:C10

C3=C4 Z: C2 and C5 on the same side

SMILES: N#C/C=C(\c1ccncc1)C1CC1